Calculated positions (Å), displacements from the relaxed shape (Å), forces (eV/Å, ±0.009) and work on the way back, half of force times distance (eV), a distorted molecule. Atoms in the order of the SMILES, hydrogens last

## C[Si](C)(C)[C@H](O)Cc1ccc([N+](=O)[O-])cc1

C1: at (3.492, -0.967, 0.130); moved by (-0.014, -0.009, 0.012); force (0.717, 1.045, 1.302); work (0.002)
Si2: at (1.973, -1.902, -0.191); moved by (0.040, 0.028, -0.034); force (-2.182, 0.093, 0.623); work (0.053)
C3: at (1.784, -2.465, -1.934); moved by (-0.017, 0.014, 0.001); force (2.585, 0.144, 0.063); work (0.021)
C4: at (1.796, -3.373, 0.904); moved by (-0.060, 0.017, -0.093); force (3.121, -1.304, 1.886); work (0.192)
C5: at (0.443, -0.736, 0.315); moved by (-0.018, 0.065, 0.073); force (1.344, -2.004, -5.113); work (0.264)
O6: at (-0.653, -1.637, 0.079); moved by (0.059, -0.029, 0.000); force (-1.626, 1.464, 1.072); work (0.069)
C7: at (0.385, 0.476, -0.684); moved by (-0.005, 0.017, -0.053); force (0.852, 1.650, 3.232); work (0.074)
C8: at (-0.805, 1.337, -0.277); moved by (-0.021, 0.018, -0.017); force (0.384, -0.556, -0.453); work (0.005)
C9: at (-2.026, 1.126, -0.949); moved by (-0.009, -0.031, -0.055); force (-0.487, 3.302, 3.524); work (0.146)
C10: at (-3.133, 1.919, -0.480); moved by (-0.008, 0.017, 0.028); force (-0.060, -1.245, -1.898); work (0.037)
C11: at (-3.007, 2.854, 0.588); moved by (-0.027, 0.038, 0.066); force (0.468, -3.808, -3.814); work (0.205)
N12: at (-4.146, 3.555, 0.907); moved by (-0.005, -0.058, -0.025); force (0.048, 4.020, 3.432); work (0.160)
O13: at (-4.011, 4.406, 1.819); moved by (-0.027, -0.011, -0.020); force (0.358, -0.577, -0.120); work (0.000)
O14: at (-5.182, 3.453, 0.344); moved by (0.014, 0.030, 0.000); force (-2.031, -1.296, -1.921); work (0.034)
C15: at (-1.791, 3.013, 1.168); moved by (-0.020, 0.006, -0.006); force (1.171, 1.688, 2.667); work (0.015)
C16: at (-0.687, 2.253, 0.805); moved by (-0.008, 0.002, 0.027); force (-0.201, -0.375, -1.249); work (0.016)
H17: at (3.558, -0.514, 1.169); moved by (0.002, 0.049, 0.035); force (-0.112, -0.829, -1.050); work (0.039)
H18: at (4.365, -1.579, -0.056); moved by (-0.013, 0.019, -0.028); force (0.346, -0.030, 0.071); work (0.004)
H19: at (3.535, -0.108, -0.525); moved by (-0.060, 0.013, 0.050); force (0.110, 0.196, -0.396); work (0.012)
H20: at (2.511, -3.273, -2.160); moved by (-0.068, -0.067, 0.013); force (0.091, 0.634, 0.159); work (0.023)
H21: at (1.916, -1.673, -2.650); moved by (0.008, -0.032, -0.026); force (0.024, 0.246, -0.432); work (-0.002)
H22: at (0.899, -2.956, -2.092); moved by (0.066, -0.009, 0.024); force (-2.588, -0.806, -0.263); work (0.085)
H23: at (1.899, -3.031, 1.976); moved by (-0.023, 0.038, -0.062); force (0.076, -0.138, -0.877); work (-0.024)
H24: at (0.903, -3.947, 0.943); moved by (-0.013, -0.022, 0.074); force (-0.874, -0.336, -0.600); work (0.013)
H25: at (2.708, -4.151, 0.794); moved by (0.032, -0.065, -0.017); force (-1.942, 1.677, 0.053); work (0.086)
H26: at (0.577, -0.477, 1.292); moved by (0.032, 0.004, 0.001); force (-0.103, 1.073, 2.723); work (-0.002)
H27: at (-1.480, -1.157, 0.382); moved by (-0.005, -0.056, 0.011); force (1.288, -0.967, -0.582); work (-0.021)
H28: at (1.327, 1.112, -0.497); moved by (0.012, 0.086, 0.014); force (-1.160, -0.969, -0.435); work (0.052)
H29: at (0.340, 0.202, -1.706); moved by (0.028, 0.043, -0.029); force (-0.061, -0.546, -0.859); work (0.000)
H30: at (-2.117, 0.467, -1.745); moved by (-0.009, 0.023, -0.043); force (-0.184, -1.019, -1.260); work (-0.016)
H31: at (-4.057, 1.764, -1.120); moved by (0.025, -0.024, -0.129); force (0.893, 0.626, 1.490); work (0.092)
H32: at (-1.769, 3.794, 1.986); moved by (-0.067, 0.059, 0.018); force (0.324, -1.085, -1.017); work (0.052)
H33: at (0.309, 2.400, 1.234); moved by (0.037, 0.012, -0.041); force (-0.590, 0.035, 0.041); work (0.012)

Sum of the work: 1.697 eV. Energy above the relaxed shape: 1.704 eV